Enthalpies of homolysis (computed, isolated molecules, 298.15 K, ±0.5 kcal/mol):

NCCC(O)=CS

| bond | radicals formed | enthalpy of homolysis (kcal/mol) |
| --- | --- | --- |
| C-O | NCC[C]=CS + [OH] | 113.5 |
| C-H | NCCC(O)=[C]S + [H] | 107.7 |
| C-C | [CH2]CN + O[C]=CS | 106.9 |
| N-H | [NH]CCC(O)=CS + [H] | 101.1 |
| C-H | N[CH]CC(O)=CS + [H] | 93.5 |
| C-S | [CH]=C(O)CCN + [SH] | 91.3 |
| C-N | [NH2] + [CH2]CC(O)=CS | 87.5 |
| C-H | NC[CH]C(O)=CS + [H] | 83.3 |
| O-H | NCCC([O])=CS + [H] | 76.0 |
| S-H | NCCC(O)=C[S] + [H] | 72.7 |
| C-C | [CH2]N + [CH2]C(O)=CS | 70.6 |

OCC1CCCC(Cc2ccccc2)C1

| bond | radicals formed | enthalpy of homolysis (kcal/mol) |
| --- | --- | --- |
| C-H | OCC1CCCC(Cc2cc[c]cc2)C1 + [H] | 112.8 |
| C-H | OCC1CCCC(Cc2c[c]ccc2)C1 + [H] | 112.4 |
| C-H | OCC1CCCC(Cc2[c]cccc2)C1 + [H] | 112.4 |
| O-H | [O]CC1CCCC(Cc2ccccc2)C1 + [H] | 104.3 |
| C-C | [CH2]C1CCCC(CO)C1 + [c]1ccccc1 | 103.4 |
| C-H | OCC1[CH]C(Cc2ccccc2)CCC1 + [H] | 99.5 |
| C-H | OCC1CC[CH]C(Cc2ccccc2)C1 + [H] | 99.4 |
| C-H | OCC1[CH]CCC(Cc2ccccc2)C1 + [H] | 99.3 |
| C-H | OCC1C[CH]CC(Cc2ccccc2)C1 + [H] | 98.9 |
| C-H | OCC1CCC[C](Cc2ccccc2)C1 + [H] | 97.6 |
| C-H | OC[C]1CCCC(Cc2ccccc2)C1 + [H] | 97.5 |
| C-H | O[CH]C1CCCC(Cc2ccccc2)C1 + [H] | 95.3 |
| C-O | [OH] + [CH2]C1CCCC(Cc2ccccc2)C1 | 94.2 |
| C-H | OCC1CCCC([CH]c2ccccc2)C1 + [H] | 88.5 |
| C-C | [CH2]O + [CH]1CCCC(Cc2ccccc2)C1 | 86.0 |
| C-C | OCC1C[CH]CCC1 + [CH2]c1ccccc1 | 77.5 |

Oc1ccc(O)s1

| bond | radicals formed | enthalpy of homolysis (kcal/mol) |
| --- | --- | --- |
| C-H | Oc1[c]cc(O)s1 + [H] | 116.2 |
| C-O | [OH] + Oc1cc[c]s1 | 109.8 |
| O-H | [O]c1ccc(O)s1 + [H] | 64.5 |

O=S(=O)(Cc1ccccc1)NCCl

| bond | radicals formed | enthalpy of homolysis (kcal/mol) |
| --- | --- | --- |
| C-H | O=S(=O)(Cc1[c]cccc1)NCCl + [H] | 113.2 |
| C-H | O=S(=O)(Cc1cc[c]cc1)NCCl + [H] | 113.0 |
| C-H | O=S(=O)(Cc1c[c]ccc1)NCCl + [H] | 113.0 |
| C-C | [CH2]S(=O)(=O)NCCl + [c]1ccccc1 | 106.5 |
| N-H | O=S(=O)(Cc1ccccc1)[N]CCl + [H] | 105.7 |
| C-H | O=S(=O)(Cc1ccccc1)N[CH]Cl + [H] | 97.1 |
| C-H | O=S(=O)([CH]c1ccccc1)NCCl + [H] | 92.1 |
| C-N | [NH]S(=O)(=O)Cc1ccccc1 + [CH2]Cl | 89.5 |
| C-Cl | [CH2]NS(=O)(=O)Cc1ccccc1 + [Cl] | 82.3 |
| N-S | O=[S](=O)Cc1ccccc1 + [NH]CCl | 75.8 |
| C-S | O=[S](=O)NCCl + [CH2]c1ccccc1 | 65.0 |